## Computed deprotonation enthalpies (gas phase, 298.15 K, from a machine-learned potential, ±0.03 eV)

### CCCNC(=O)c1cccc(NC(C)=O)c1

| ion formed | atom | deprotonation enthalpy (eV) |
| --- | --- | --- |
| CCCNC(=O)c1cccc([N-]C(C)=O)c1 | N | 14.823 |
| CCC[N-]C(=O)c1cccc(NC(C)=O)c1 | N | 15.159 |
| [CH2-]C(=O)Nc1cccc(C(=O)NCCC)c1 | C | 15.661 |

### CCCNC(=O)c1cccc(OC)c1

| ion formed | atom | deprotonation enthalpy (eV) |
| --- | --- | --- |
| CCC[N-]C(=O)c1cccc(OC)c1 | N | 15.294 |

### CCCNC(=O)c1cccc(S(C)(=O)=O)c1

| ion formed | atom | deprotonation enthalpy (eV) |
| --- | --- | --- |
| CCC[N-]C(=O)c1cccc(S(C)(=O)=O)c1 | N | 14.948 |
| [CH2-]S(=O)(=O)c1cccc(C(=O)NCCC)c1 | C | 15.545 |